# Bond dissociation enthalpies, computed (gas phase, 298.15 K, some bonds left out, machine-learned potential, ±0.5 kcal/mol)

## C=CCN(C=O)Cc1ccco1

bond,radicals formed,bond dissociation enthalpy (kcal/mol)
C-C,[CH]=C + [CH2]N(C=O)Cc1ccco1,94.4
C-N,[CH2]C=C + O=C[N]Cc1ccco1,80.4
C-N,C=CC[N]Cc1ccco1 + [CH]=O,95.9
C-N,C=CC[N]C=O + [CH2]c1ccco1,78.3
C-C,[CH2]N(C=O)CC=C + [c]1ccco1,104.7
C-H,[CH]=CCN(C=O)Cc1ccco1 + [H],111.9
C-H,C=[C]CN(C=O)Cc1ccco1 + [H],109.5
C-H,C=C[CH]N(C=O)Cc1ccco1 + [H],83.4
C-H,C=CCN([C]=O)Cc1ccco1 + [H],94.1
C-H,C=CCN([CH]c1ccco1)C=O + [H],84.0
C-H,C=CCN(C=O)Cc1[c]cco1 + [H],120.2
C-H,C=CCN(C=O)Cc1c[c]co1 + [H],119.9
C-H,C=CCN(C=O)Cc1cc[c]o1 + [H],119.7

## O=C(O)c1ccc2sc([N+](=O)[O-])nc2c1

bond,radicals formed,bond dissociation enthalpy (kcal/mol)
C-O,O=[C]c1ccc2sc([N+](=O)[O-])nc2c1 + [OH],110.1
C-C,O=[C]O + O=[N+]([O-])c1nc2c[c]ccc2s1,106.8
O-H,[O]C(=O)c1ccc2sc([N+](=O)[O-])nc2c1 + [H],110.6
C-H,O=C(O)c1[c]cc2sc([N+](=O)[O-])nc2c1 + [H],114.8
C-H,O=C(O)c1c[c]c2sc([N+](=O)[O-])nc2c1 + [H],114.3
C-H,O=C(O)c1[c]c2nc([N+](=O)[O-])sc2cc1 + [H],116.4

## CC(=O)c1cnnnc1

bond,radicals formed,bond dissociation enthalpy (kcal/mol)
C-C,[CH3] + O=[C]c1cnnnc1,87.4
C-C,C[C]=O + [c]1cnnnc1,93.8
C-H,[CH2]C(=O)c1cnnnc1 + [H],96.3
C-H,CC(=O)c1[c]nnnc1 + [H],106.4

## CCNS(=O)(=O)CCO

bond,radicals formed,bond dissociation enthalpy (kcal/mol)
C-C,[CH3] + [CH2]NS(=O)(=O)CCO,86.0
C-N,[CH2]C + [NH]S(=O)(=O)CCO,88.6
N-S,CC[NH] + O=[S](=O)CCO,75.0
C-S,CCN[S](=O)=O + [CH2]CO,75.9
C-C,[CH2]S(=O)(=O)NCC + [CH2]O,90.8
C-O,[CH2]CS(=O)(=O)NCC + [OH],95.1
C-H,[CH2]CNS(=O)(=O)CCO + [H],102.1
C-H,C[CH]NS(=O)(=O)CCO + [H],94.6
N-H,CC[N]S(=O)(=O)CCO + [H],99.6
C-H,CCNS(=O)(=O)[CH]CO + [H],101.2
C-H,CCNS(=O)(=O)C[CH]O + [H],94.4
O-H,CCNS(=O)(=O)CC[O] + [H],107.6